# Computed reaction enthalpies from bond strengths (isolated molecules, 298.15 K, bond dissociation enthalpies in kJ/mol, machine-learned potential, ±2 kJ/mol)

[N-]=[N+]=CC(=O)CC(=O)O + [H][H] → O=CCC(=O)O + C=[N+]=[N-]: ΔH 24.7 kJ/mol
  broken: C-C in [N-]=[N+]=CC(=O)CC(=O)O 378.0, H-H in [H][H] 435.4
  formed: C-H in O=CCC(=O)O 377.2, C-H in C=[N+]=[N-] 411.5

CC(=N)OCS(C)(=O)=O + Cl → CC(=N)OCS(=O)(=O)CCl + [H][H]: ΔH 86.9 kJ/mol
  broken: C-H in CC(=N)OCS(C)(=O)=O 437.1, Cl-H in Cl 431.1
  formed: C-Cl in CC(=N)OCS(=O)(=O)CCl 345.9, H-H in [H][H] 435.4